**Electron affinities of radicals, calculated (gas phase, 298.15 K, ±0.5 kcal/mol)**

radical: anion, electron affinity (kcal/mol)
COCC1CN1[CH]C#N: COCC1CN1[CH-]C#N, 32.7